**Computed geometry (isolated molecules, Å, at the energy minimum)**

22
C7H3F6N3O3
N -1.14 1.12 -1.80
O -3.05 1.10 -0.64
O 1.88 -2.42 2.49
H 2.81 -2.64 2.46
C 3.03 0.50 -0.80
H -0.26 -1.52 2.02
C 0.49 -1.25 1.28
F 4.19 -0.11 -0.88
O 2.07 -0.41 -1.12
F -3.38 1.21 1.57
C -1.75 0.69 -0.70
H 0.67 1.07 -2.78
C -3.83 0.74 0.42
N 1.70 -1.64 1.37
F -3.98 -0.57 0.52
C 0.02 -0.41 0.17
F 2.88 0.99 0.42
N -1.26 -0.04 0.27
F -5.02 1.28 0.19
F 3.03 1.53 -1.64
C 0.77 0.00 -0.93
C 0.13 0.76 -1.90

Structure: O/N=C/c1nc(OC(F)(F)F)ncc1OC(F)(F)F